Enthalpies of homolysis (computed, gas phase, 298.15 K, some bonds left out, machine-learned potential, ±2 kJ/mol):

ClC1CCN(c2ccccc2)CC1

bond: radicals formed, enthalpy of homolysis (kJ/mol)
C-Cl: [Cl] + [CH]1CCN(c2ccccc2)CC1, 359.8
C-H: ClC1C[CH]N(c2ccccc2)CC1 + [H], 377.9
C-N: ClC1CC[N]CC1 + [c]1ccccc1, 400.3
C-H: Cl[C]1CCN(c2ccccc2)CC1 + [H], 404.9
C-H: ClC1[CH]CN(c2ccccc2)CC1 + [H], 417.8
C-H: ClC1CCN(c2[c]cccc2)CC1 + [H], 466.3
C-H: ClC1CCN(c2c[c]ccc2)CC1 + [H], 470.1
C-H: ClC1CCN(c2cc[c]cc2)CC1 + [H], 474.9

ClN1CCC(C2CC2)CC1

Cl-N: [Cl] + C1CC(C2CC2)CC[N]1, 249.5
C-H: ClN1CC[C](C2CC2)CC1 + [H], 408.3
C-C: ClN1CC[CH]CC1 + [CH]1CC1, 413.4
C-H: ClN1C[CH]C(C2CC2)CC1 + [H], 420.7
C-H: ClN1CCC([C]2CC2)CC1 + [H], 446.6
C-H: ClN1CCC(C2[CH]C2)CC1 + [H], 455.7

ClN1CCC(Cc2ccccc2)CC1

Cl-N: [Cl] + c1ccc(CC2CC[N]CC2)cc1, 249.6
C-C: ClN1CC[CH]CC1 + [CH2]c1ccccc1, 326.1
C-H: ClN1CCC([CH]c2ccccc2)CC1 + [H], 377.6
C-H: ClN1CC[C](Cc2ccccc2)CC1 + [H], 410.2
C-H: ClN1C[CH]C(Cc2ccccc2)CC1 + [H], 421.1
C-C: [CH2]C1CCN(Cl)CC1 + [c]1ccccc1, 433.7
C-H: ClN1CCC(Cc2[c]cccc2)CC1 + [H], 470.2
C-H: ClN1CCC(Cc2c[c]ccc2)CC1 + [H], 470.8
C-H: ClN1CCC(Cc2cc[c]cc2)CC1 + [H], 472.6

ClN1CCC(c2ccccc2)CC1

Cl-N: [Cl] + c1ccc(C2CC[N]CC2)cc1, 249.3
C-H: ClN1CC[C](c2ccccc2)CC1 + [H], 371.7
C-H: ClN1C[CH]C(c2ccccc2)CC1 + [H], 419.2
C-C: ClN1CC[CH]CC1 + [c]1ccccc1, 427.8
C-H: ClN1CCC(c2[c]cccc2)CC1 + [H], 468.6
C-H: ClN1CCC(c2c[c]ccc2)CC1 + [H], 470.8
C-H: ClN1CCC(c2cc[c]cc2)CC1 + [H], 472.6

ClN1CCCCC1

Cl-N: [Cl] + C1CC[N]CC1, 249.0
C-H: ClN1CC[CH]CC1 + [H], 416.2
C-H: ClN1C[CH]CCC1 + [H], 419.5

FC(F)(F)C1CCN(C2CC2)CC1

C-H: FC(F)(F)C1C[CH]N(C2CC2)CC1 + [H], 387.8
C-N: FC(F)(F)C1CC[N]CC1 + [CH]1CC1, 388.3
C-H: FC(F)(F)C1CCN([C]2CC2)CC1 + [H], 417.6
C-H: FC(F)(F)[C]1CCN(C2CC2)CC1 + [H], 417.7
C-C: F[C](F)F + [CH]1CCN(C2CC2)CC1, 423.7
C-H: FC(F)(F)C1[CH]CN(C2CC2)CC1 + [H], 424.3
C-H: FC(F)(F)C1CCN(C2[CH]C2)CC1 + [H], 458.4
C-F: [F] + F[C](F)C1CCN(C2CC2)CC1, 534.9

FC(F)(F)C1CCN(S)CC1

N-S: FC(F)(F)C1CC[N]CC1 + [SH], 258.5
S-H: FC(F)(F)C1CCN([S])CC1 + [H], 290.1
C-H: FC(F)(F)C1C[CH]N(S)CC1 + [H], 385.5
C-H: FC(F)(F)[C]1CCN(S)CC1 + [H], 411.0
C-C: F[C](F)F + SN1CC[CH]CC1, 414.2
C-H: FC(F)(F)C1[CH]CN(S)CC1 + [H], 417.0
C-F: [F] + F[C](F)C1CCN(S)CC1, 527.1

FC(F)(F)C1CCNCC1

C-H: FC(F)(F)C1C[CH]NCC1 + [H], 385.1
N-H: FC(F)(F)C1CC[N]CC1 + [H], 401.9
C-H: FC(F)(F)[C]1CCNCC1 + [H], 416.7
C-C: F[C](F)F + [CH]1CCNCC1, 423.1
C-H: FC(F)(F)C1[CH]CNCC1 + [H], 423.4
C-F: [F] + F[C](F)C1CCNCC1, 534.8